## Bonds broken and formed (computed, gas phase, 298.15 K, bond dissociation enthalpies in kJ/mol, machine-learned potential, ±2 kJ/mol)

Nc1ccc(C2=NNCC2)cc1 + BrBr (bromine) → BrC1=NNCC1 + Nc1ccc(Br)cc1; broken C-C in Nc1ccc(C2=NNCC2)cc1 509.5, Br-Br in BrBr (bromine) 192.5; formed C-Br in BrC1=NNCC1 339.5, C-Br in Nc1ccc(Br)cc1 347.1; ΔH 702.0 - 686.6 = 15.4 kJ/mol